**Enthalpies of isomers, computed (gas phase, 298.15 K)**

C10H13NO (±0.01 eV)

isomer: ΔH relative to the lowest isomer listed (eV)
N[C@H](C[C@H]1CO1)c1ccccc1: 0.000
N[C@H](C[C@@H]1CO1)c1ccccc1: 0.026

C5H8N3O2P (±0.02 eV)

C[P@](C[N+](=O)[O-])c1cn[nH]c1: 3.708
CP(C)n1cnc(C(=O)O)n1: 0.000
CP(C)NC(=O)c1conn1: 1.513

C11H15BN6O4 (±0.04 eV)

O=C(NCc1ncoc1B(O)O)N[C@H]1CCc2n[nH]nc2C1: 0.000
CC(=O)Nc1c(CCCc2nnon2)nnc(C)c1B(O)O: 2.837

C8H16O2 (±0.02 eV)

CO[C@H]1C[C@H](C(C)C)CO1: 0.437
CC(C)(C)C1(C)OCCO1: 0.220
CC[C@H]1CCC[C@@H](CO)O1: 0.062
CC(C)CC(=O)CCCO: 0.000

C8H11NO2 (±0.02 eV)

COc1cnccc1CCO: 0.077
COCc1cccnc1CO: 0.143
OCCc1ccc([C@H]2CO2)[nH]1: 0.794
CC(=O)[C@H](N)c1cocc1C: 0.000

C11H9F4N (±0.011 eV)

FC/N=C\C=C\c1ccc(C(F)(F)F)cc1: 0.189
FC/N=C/C=C/c1ccc(C(F)(F)F)cc1: 0.000
FC/N=C\C=C/c1ccc(C(F)(F)F)cc1: 0.374
FC/N=C/C=C\c1ccc(C(F)(F)F)cc1: 0.133

C9H16O2S (±0.01 eV)

CS(=O)(=O)[C@H]1C[C@H]2CCC[C@@H]1C2: 0.112
CS(=O)(=O)[C@H]1C[C@@H]2CCC[C@H]1C2: 0.000

C14H12FN3O3 (±0.04 eV)

O=C(O)CNc1cc(C(=O)Nc2cccc(F)c2)ccn1: 0.000
NC[C@](F)(C(=O)c1ccccn1)c1ccc(C(=O)O)cn1: 0.744